Proton affinities (calculated, isolated molecules, 298.15 K, machine-learned potential, ±0.5 kcal/mol)

C=CC(CCl)NC=COC(F)(F)F

ion formed: atom, proton affinity (kcal/mol)
- C=CC(CCl)[NH2+]C=COC(F)(F)F: N, 213.8

O=C(NCC1CC1)NCC(F)(F)F

- [OH+]=C(NCC1CC1)NCC(F)(F)F: O, 216.4

Nc1c[nH]c(F)n1

- Nc1c[nH]c(F)[nH+]1: N, 217.8
- [NH3+]c1c[nH]c(F)n1: N, 208.7

Oc1cncc(Br)c1

- Oc1c[nH+]cc(Br)c1: N, 217.6
- [OH2+]c1cncc(Br)c1: O, 166.9

COC(=O)C=CC=CB(O)O

- COC(=[OH+])C=CC=CB(O)O: O, 203.4
- COC(=O)C=CC=CB(O)[OH2+]: O, 185.2

CS(=O)(=O)c1nnsc1OCC=O

- CS(=O)(=O)c1[nH+]nsc1OCC=O: N, 206.8
- CS(=O)(=O)c1n[nH+]sc1OCC=O: N, 203.7
- CS(=O)(=[OH+])c1nnsc1OCC=O: O, 201.3

C#Cc1ccc2cc(CN)oc2c1

- C#Cc1ccc2cc(C[NH3+])oc2c1: N, 216.8

C=C(C)C=NN

- C=C(C)C=[NH+]N: N, 215.5
- C=C(C)C=N[NH3+]: N, 208.3

Brc1cnncn1

- Brc1cn[nH+]cn1: N, 206.0
- Brc1c[nH+]ncn1: N, 201.6
- Brc1cnnc[nH+]1: N, 193.6

CC(=O)Oc1ccc2cc(C(N)=O)oc2c1

- CC(=O)Oc1ccc2cc(C(N)=[OH+])oc2c1: O, 213.8
- CC(=[OH+])Oc1ccc2cc(C(N)=O)oc2c1: O, 198.8
- CC(=O)[OH+]c1ccc2cc(C(N)=O)oc2c1: O, 180.1

CN(C)CNC(=O)CC(N)=O

- C[NH+](C)CNC(=O)CC(N)=O: N, 236.7